Computed bond dissociation enthalpies (gas phase, 298.15 K, some bonds left out, from a machine-learned potential, ±1.8 kJ/mol)

**C1CCC2NC2NC1**

bond: radicals formed; bond dissociation enthalpy (kJ/mol)
C-H: [CH]1CCC2NC2NC1 + hydrogen atom ([H]); 412
C-H: [CH]1CCNC2NC2C1 + hydrogen atom ([H]); 412
C-H: [CH]1CCCNC2NC12 + hydrogen atom ([H]); 401
C-H: C1CC[C]2NC2NC1 + hydrogen atom ([H]); 424
N-H: C1CCC2[N]C2NC1 + hydrogen atom ([H]); 401
C-H: C1CCC2N[C]2NC1 + hydrogen atom ([H]); 416
N-H: C1CCC2NC2[N]C1 + hydrogen atom ([H]); 384
C-H: [CH]1CCCC2NC2N1 + hydrogen atom ([H]); 391

**C=CCCC(=N)O**

C-C: vinyl radical ([CH]=C) + [CH2]CC(=N)O; 418
C-C: allyl radical ([CH2]C=C) + [CH2]C(=N)O; 286
C-C: [CH2]CC=C + N=[C]O; 399
C-O: C=CCC[C]=N + hydroxyl radical ([OH]); 449
C-H: [CH]=CCCC(=N)O + hydrogen atom ([H]); 467
C-H: C=[C]CCC(=N)O + hydrogen atom ([H]); 452
C-H: C=C[CH]CC(=N)O + hydrogen atom ([H]); 361
C-H: C=CC[CH]C(=N)O + hydrogen atom ([H]); 387
N-H: C=CCCC(=[N])O + hydrogen atom ([H]); 413
O-H: C=CCCC(=N)[O] + hydrogen atom ([H]); 421

**CC(C)(C)C=CCBr**

C-C: methyl radical ([CH3]) + C[C](C)C=CCBr; 302
C-C: tert-butyl radical (C[C](C)C) + [CH]=CCBr; 415
C-C: [CH]=CC(C)(C)C + [CH2]Br; 423
C-Br: [CH2]C=CC(C)(C)C + bromine atom ([Br]); 240
C-H: [CH2]C(C)(C)C=CCBr + hydrogen atom ([H]); 429
C-H: CC(C)(C)[C]=CCBr + hydrogen atom ([H]); 454
C-H: CC(C)(C)C=[C]CBr + hydrogen atom ([H]); 447
C-H: CC(C)(C)C=C[CH]Br + hydrogen atom ([H]); 360

**CC#CCC(=O)Br**

C-C: methyl radical ([CH3]) + [C]#CCC(=O)Br; 532
C-C: [C]#CC + [CH2]C(=O)Br; 493
C-Br: CC#CC[C]=O + bromine atom ([Br]); 289
C-H: [CH2]C#CCC(=O)Br + hydrogen atom ([H]); 384
C-H: CC#C[CH]C(=O)Br + hydrogen atom ([H]); 351

**CSC(=O)C[SiH3]**

C-S: methyl radical ([CH3]) + O=C([S])C[SiH3]; 325
C-S: C[S] + O=[C]C[SiH3]; 314
C-C: CS[C]=O + [CH2][SiH3]; 343
C-Si: [CH2]C(=O)SC + [SiH3]; 347
C-H: [CH2]SC(=O)C[SiH3] + hydrogen atom ([H]); 400
C-H: CSC(=O)[CH][SiH3] + hydrogen atom ([H]); 397
Si-H: CSC(=O)C[SiH2] + hydrogen atom ([H]); 386

**C#CCC=CCO**

C-C: [C]#C + [CH2]C=CCO; 461
C-C: C#C[CH2] + [CH]=CCO; 376
C-C: [CH]=CCC#C + [CH2]O; 412
C-O: C#CCC=C[CH2] + hydroxyl radical ([OH]); 333
C-H: [C]#CCC=CCO + hydrogen atom ([H]); 559
C-H: C#C[CH]C=CCO + hydrogen atom ([H]); 330
C-H: C#CC[C]=CCO + hydrogen atom ([H]); 459
C-H: C#CCC=[C]CO + hydrogen atom ([H]); 462
C-H: C#CCC=C[CH]O + hydrogen atom ([H]); 338
O-H: C#CCC=CC[O] + hydrogen atom ([H]); 439